Effects of one substituent, calculated (gas phase, 298.15 K, machine-learned potential, ±0.5 kcal/mol)

Bond dissociation enthalpy

substituent: molecule | product | bond dissociation enthalpy (kcal/mol)
trimethylsilyl: COS(=O)(=O)c1cccc([Si](C)(C)C)c1 | COS(=O)(=O)c1cc[c]c([Si](C)(C)C)c1 + [H] | 111.0
silyl: COS(=O)(=O)c1cccc([SiH3])c1 | COS(=O)(=O)c1cc[c]c([SiH3])c1 + [H] | 111.7
isopropenyl: C=C(C)c1cccc(S(=O)(=O)OC)c1 | C=C(C)c1[c]ccc(S(=O)(=O)OC)c1 + [H] | 112.0
dimethylphosphino: COS(=O)(=O)c1cccc(P(C)C)c1 | COS(=O)(=O)c1cc[c]c(P(C)C)c1 + [H] | 112.1
carbamoyl: COS(=O)(=O)c1cccc(C(N)=O)c1 | COS(=O)(=O)c1cc[c]c(C(N)=O)c1 + [H] | 112.6
methyl: COS(=O)(=O)c1cccc(C)c1 | COS(=O)(=O)c1cc[c]c(C)c1 + [H] | 112.8
isopropyl: COS(=O)(=O)c1cccc(C(C)C)c1 | COS(=O)(=O)c1cc[c]c(C(C)C)c1 + [H] | 112.9
ethyl: CCc1cccc(S(=O)(=O)OC)c1 | CCc1[c]ccc(S(=O)(=O)OC)c1 + [H] | 112.9
cyanomethyl: COS(=O)(=O)c1cccc(CC#N)c1 | COS(=O)(=O)c1cc[c]c(CC#N)c1 + [H] | 113.3
fluoromethyl: COS(=O)(=O)c1cccc(CF)c1 | COS(=O)(=O)c1cc[c]c(CF)c1 + [H] | 113.4
amino: COS(=O)(=O)c1cccc(N)c1 | COS(=O)(=O)c1cc[c]c(N)c1 + [H] | 113.5
methoxy: COc1cccc(S(=O)(=O)OC)c1 | COc1[c]ccc(S(=O)(=O)OC)c1 + [H] | 113.7
mercapto: COS(=O)(=O)c1cccc(S)c1 | COS(=O)(=O)c1cc[c]c(S)c1 + [H] | 113.7
hydroxy: COS(=O)(=O)c1cccc(O)c1 | COS(=O)(=O)c1cc[c]c(O)c1 + [H] | 114.0
difluoromethyl: COS(=O)(=O)c1cccc(C(F)F)c1 | COS(=O)(=O)c1cc[c]c(C(F)F)c1 + [H] | 114.1
trifluoromethoxy: COS(=O)(=O)c1cccc(OC(F)(F)F)c1 | COS(=O)(=O)c1cc[c]c(OC(F)(F)F)c1 + [H] | 114.3
methoxycarbonyl: COC(=O)c1cccc(S(=O)(=O)OC)c1 | COC(=O)c1[c]ccc(S(=O)(=O)OC)c1 + [H] | 114.5
cyano: COS(=O)(=O)c1cccc(C#N)c1 | COS(=O)(=O)c1cc[c]c(C#N)c1 + [H] | 114.9
methylsulfonyl: COS(=O)(=O)c1cccc(S(C)(=O)=O)c1 | COS(=O)(=O)c1cc[c]c(S(C)(=O)=O)c1 + [H] | 115.1
acetoxy: COS(=O)(=O)c1cccc(OC(C)=O)c1 | COS(=O)(=O)c1cc[c]c(OC(C)=O)c1 + [H] | 115.1

Deprotonation enthalpy

substituent: molecule | product | deprotonation enthalpy (kcal/mol)
carboxy: NCCNS(=O)(=O)CC(=O)O | NCC[N-]S(=O)(=O)CC(=O)O | 327.6
nitro: NCCNS(=O)(=O)C[N+](=O)[O-] | NCC[N-]S(=O)(=O)C[N+](=O)[O-] | 331.5
methylsulfonyl: CS(=O)(=O)CS(=O)(=O)NCCN | CS(=O)(=O)CS(=O)(=O)[N-]CCN | 331.8
trifluoromethyl: NCCNS(=O)(=O)CC(F)(F)F | NCC[N-]S(=O)(=O)CC(F)(F)F | 335.8
bromo: NCCNS(=O)(=O)CBr | NCC[N-]S(=O)(=O)CBr | 337.3
carbamoyl: NCCNS(=O)(=O)CC(N)=O | NCC[N-]S(=O)(=O)CC(N)=O | 337.7
chloro: NCCNS(=O)(=O)CCl | NCC[N-]S(=O)(=O)CCl | 338.4
acetyl: CC(=O)CS(=O)(=O)NCCN | CC(=O)CS(=O)(=O)[N-]CCN | 338.4
hydroxymethyl: NCCNS(=O)(=O)CCO | NCC[N-]S(=O)(=O)CCO | 338.9
acetamido: CC(=O)NCS(=O)(=O)NCCN | CC(=O)NCS(=O)(=O)[N-]CCN | 340.6
methylthio: CSCS(=O)(=O)NCCN | CSCS(=O)(=O)[N-]CCN | 340.7
methoxycarbonyl: COC(=O)CS(=O)(=O)NCCN | COC(=O)CS(=O)(=O)[N-]CCN | 340.8
benzyl: NCCNS(=O)(=O)CCc1ccccc1 | NCC[N-]S(=O)(=O)CCc1ccccc1 | 341.9
methoxy: COCS(=O)(=O)NCCN | COCS(=O)(=O)[N-]CCN | 342.2
aminomethyl: NCCNS(=O)(=O)CCN | NCC[N-]S(=O)(=O)CCN | 342.3
phenyl: NCCNS(=O)(=O)Cc1ccccc1 | NCC[N-]S(=O)(=O)Cc1ccccc1 | 342.9
tert-butyl: CC(C)(C)CS(=O)(=O)NCCN | CC(C)(C)CS(=O)(=O)[N-]CCN | 343.1
dimethylamino: CN(C)CS(=O)(=O)NCCN | CN(C)CS(=O)(=O)[N-]CCN | 343.5
methyl: CCS(=O)(=O)NCCN | CCS(=O)(=O)[N-]CCN | 344.4
H: CS(=O)(=O)NCCN | CS(=O)(=O)[N-]CCN | 344.5

nitro: CSCOC[N+](=O)[O-] | CSCO[CH-][N+](=O)[O-] | 352.6
formyl: CSCOCC=O | CSCO[CH-]C=O | 357.9
acetyl: CSCOCC(C)=O | CSCO[CH-]C(C)=O | 361.0
methylsulfonyl: CSCOCS(C)(=O)=O | CSCO[CH-]S(C)(=O)=O | 364.3
carboxy: CSCOCC(=O)O | CSCO[CH-]C(=O)O | 365.1
methoxycarbonyl: COC(=O)COCSC | COC(=O)[CH-]OCSC | 366.6
cyano: CSCOCC#N | CSCO[CH-]C#N | 370.0